Distorted molecules: computed positions (pm) and forces (nN, ±0.014); atoms in the order of the SMILES, hydrogens last

CC(=O)CCNC(=O)CN(C)C

Energy above the relaxed shape: 853 zJ

28
positions, forces
C -204.1 -47.1 293.3 -5.674 1.952 5.684
C -134.9 -125.9 184.8 7.377 9.988 21.290
O -181.1 -138.1 87.1 -9.558 -4.843 -20.940
C 9.1 -140.1 218.4 -3.799 -8.198 -8.460
C 59.8 -201.3 86.1 8.804 -5.871 2.786
N 74.2 -122.1 -27.6 7.475 3.855 2.183
C 169.3 -20.0 -26.4 3.907 3.248 3.937
O 262.1 -5.6 61.6 -4.863 -1.886 -3.989
C 166.9 97.1 -135.2 -8.145 -4.282 2.067
N 19.4 95.8 -195.1 5.094 -1.294 -2.621
C 19.5 154.5 -329.0 1.364 -2.288 -4.127
C -60.6 171.7 -116.2 -1.553 -2.470 9.302
H -202.7 -99.8 394.4 -0.013 0.081 -1.955
H -326.9 -23.8 278.6 5.653 -0.849 -0.037
H -150.3 48.7 330.5 -1.152 -2.088 -2.287
H 12.3 -220.5 282.3 0.599 -2.858 3.240
H 69.9 -69.8 248.2 3.791 6.799 2.532
H 26.0 -301.2 55.8 -1.776 0.971 0.611
H 175.5 -246.5 114.2 -4.180 2.687 -1.182
H 3.1 -102.4 -85.2 -5.336 0.939 -4.018
H 206.5 191.1 -101.9 -0.053 0.467 0.530
H 211.1 54.3 -214.6 4.031 -1.511 -4.311
H -89.3 156.0 -376.9 3.884 0.178 1.838
H 92.0 91.7 -399.2 -2.901 1.308 2.043
H 73.0 251.6 -334.0 -1.431 0.199 0.390
H -163.1 171.4 -126.6 -3.565 -0.086 -2.380
H -26.9 265.4 -97.0 1.499 5.463 0.052
H -60.5 130.0 -7.4 0.524 0.390 -2.180

O[C@@H]1O[C@@H]1[SiH3]

Energy above the relaxed shape: 83 zJ

11
positions, forces
O -109.1 -139.3 70.6 10.340 12.397 2.937
C -129.4 -19.4 -2.5 -0.816 -2.323 0.250
O -80.0 -16.4 -134.1 -0.060 0.177 0.249
C -19.3 71.1 -32.8 0.268 -0.544 0.267
Si 158.1 31.1 12.7 0.073 -0.025 -0.041
H -164.6 -199.9 50.9 -9.720 -9.775 -3.815
H -230.5 18.4 7.6 0.042 0.096 0.020
H -45.9 175.6 -46.9 -0.075 -0.020 0.102
H 246.2 102.1 -82.0 -0.007 -0.002 0.006
H 184.6 81.9 148.7 -0.009 0.007 0.014
H 182.5 -113.5 5.1 -0.040 0.013 0.013

CCCSSCc1ccc(C)cc1

Energy above the relaxed shape: 85 zJ

29
positions, forces
C 288.6 -90.3 -82.6 0.489 -2.146 -2.133
C 229.2 30.0 -153.6 1.446 -0.127 -0.523
C 163.2 119.7 -56.1 -1.833 1.251 0.852
S 77.2 267.3 -130.1 1.312 -0.228 0.448
S -53.3 188.6 -261.6 0.410 0.200 -0.416
C -197.5 168.1 -157.6 -2.427 -1.245 -0.805
C -176.7 72.9 -45.6 0.551 -2.751 1.790
C -158.5 -69.1 -66.1 -1.146 6.439 -2.344
C -125.9 -148.4 36.0 0.844 -4.311 2.197
C -111.4 -104.5 165.9 -0.345 3.751 2.260
C -76.3 -196.6 280.8 4.192 0.645 -3.250
C -131.2 37.3 190.7 0.521 -4.853 0.093
C -165.4 119.4 87.1 0.156 -0.866 -2.592
H 336.2 -160.1 -158.3 -0.679 1.310 1.355
H 210.2 -149.9 -34.4 0.245 0.377 0.218
H 365.2 -62.9 -11.4 0.105 0.104 0.422
H 159.9 -2.1 -228.8 -0.890 -0.392 -0.533
H 306.1 85.3 -207.8 0.196 -0.042 0.113
H 85.5 66.4 0.2 0.509 0.138 0.037
H 235.6 162.6 14.0 -0.284 0.065 -0.098
H -274.1 125.6 -227.0 0.733 0.542 0.522
H -236.6 263.3 -122.4 0.359 0.138 -0.030
H -168.8 -105.5 -165.8 0.012 -0.552 -0.796
H -111.8 -255.2 16.3 -0.089 0.481 0.148
H -112.3 -163.0 372.3 -1.237 0.853 2.463
H 37.0 -202.5 288.7 -1.898 0.227 0.049
H -106.4 -295.7 259.3 -0.889 -1.585 -0.061
H -120.1 73.4 291.4 -0.050 0.284 0.242
H -178.4 221.6 104.7 -0.313 2.297 0.370

C=CCCC#CC(=C)C

Energy above the relaxed shape: 684 zJ

21
positions, forces
C 368.0 -124.6 -37.4 -14.096 1.066 1.029
C 227.9 -97.3 7.3 13.105 -5.965 -7.592
C 222.1 -28.2 126.1 -16.366 -1.649 2.622
C 128.2 90.1 104.1 -1.343 4.257 2.193
C -5.4 76.2 46.7 -7.953 -4.101 -2.611
C -123.2 43.5 3.7 16.577 3.760 6.623
C -235.9 29.1 -58.7 -11.614 -8.167 -6.334
C -275.0 -107.3 -112.7 -4.127 12.816 1.538
C -337.1 144.6 -63.6 -3.031 -3.284 -3.640
H 380.6 -185.2 -117.6 0.711 -2.428 -3.943
H 446.0 -107.3 20.8 5.126 2.010 4.057
H 150.0 -145.2 -52.3 -0.163 1.192 0.855
H 297.4 -5.6 182.6 7.677 1.980 3.935
H 145.2 -92.2 199.1 3.181 1.675 -2.032
H 110.4 146.0 199.0 0.382 -0.794 -0.332
H 169.1 168.8 43.4 1.550 0.365 -0.837
H -213.0 -183.5 -96.7 3.546 -4.857 0.509
H -379.6 -112.7 -155.1 2.526 -0.436 0.754
H -294.7 221.6 -127.1 -0.407 0.239 -0.510
H -448.1 103.7 -110.9 5.236 2.126 2.244
H -350.3 189.2 31.8 -0.523 0.198 1.470